Reaction energies (calculated, isolated molecules, 298.15 K, ±4 kJ/mol):

reaction	ΔH (kJ/mol)	ΔG (kJ/mol)
Brc1ccc2cccc(Cc3ccccc3)c2c1 + chlorine, ClCl = Clc1cc2cccc(Cc3ccccc3)c2cc1Br + hydrogen chloride, Cl	-113.4	-110.2
Brc1ccc2cccc(Cc3ccccc3)c2c1 + nitric acid, O[N+](=O)[O-] = O=[N+]([O-])c1cc(Br)cc2c(Cc3ccccc3)cccc12 + water, O	-106.4	-99.6
Brc1ccc2cccc(Cc3ccccc3)c2c1 + nitric acid, O[N+](=O)[O-] = O=[N+]([O-])c1cc2cccc(Cc3ccccc3)c2cc1Br + water, O	-98.4	-91.7
Brc1ccc2cccc(Cc3ccccc3)c2c1 + methane, C = Cc1cccc2ccc(Br)cc12 + toluene, Cc1ccccc1	12.0	-3.4
Brc1cccc2ccc(C3CC3)cc12 + hydrogen, [H][H] = CC(C)c1ccc2cccc(Br)c2c1	-153.1	-120.2
Brc1cccc2ccc(C3CC3)cc12 + hydrogen chloride, Cl = Clc1cccc2ccc(C3CC3)cc12 + hydrogen bromide, Br	4.4	4.3
Brc1cccc2ccc(C3CC3)cc12 + chlorine, ClCl = Clc1ccc2ccc(C3CC3)cc2c1Br + hydrogen chloride, Cl	-114.4	-111.6
Brc1cccc2ccc(C3CC3)cc12 + nitric acid, O[N+](=O)[O-] = O=[N+]([O-])c1ccc(Br)c2cc(C3CC3)ccc12 + water, O	-109.7	-103.9
Brc1cccc2ccc(Cc3ccccc3)cc12 + chlorine, ClCl = Clc1ccc(Cc2ccc3cccc(Br)c3c2)cc1 + hydrogen chloride, Cl	-122.9	-119.7
Brc1cccc2ccc(Cc3ccccc3)cc12 + nitric acid, O[N+](=O)[O-] = O=[N+]([O-])c1ccc(Br)c2cc(Cc3ccccc3)ccc12 + water, O	-109.5	-103.2
Brc1cccc2ccc(Cc3ccccc3)cc12 + chlorine, ClCl = ClC(c1ccccc1)c1ccc2cccc(Br)c2c1 + hydrogen chloride, Cl	-116.6	-113.3
Brc1cccc2ccc(Cc3ccccc3)cc12 + hydrogen chloride, Cl = Clc1cccc2ccc(Cc3ccccc3)cc12 + hydrogen bromide, Br	4.5	4.2
C#Cc1ccc2cccc(C#C)c2c1 + nitric acid, O[N+](=O)[O-] = C#Cc1ccc2ccc([N+](=O)[O-])c(C#C)c2c1 + water, O	-104.8	-98.7
C#Cc1ccc2cccc(C#C)c2c1 + methane, C = acetylene, C#C + C#Cc1cccc2ccc(C)cc12	31.8	30.2
C#Cc1ccc2cccc(C#C)c2c1 + hydrogen, [H][H] = C#Cc1ccc2cccc(C=C)c2c1	-163.6	-126.3
C#Cc1ccc2cccc(C#C)c2c1 + chlorine, ClCl = C#Cc1ccc2ccc(Cl)c(C#C)c2c1 + hydrogen chloride, Cl	-118.4	-116.1
C#Cc1ccc2cccc(C(=O)OC)c2c1 + nitric acid, O[N+](=O)[O-] = C#Cc1ccc2ccc([N+](=O)[O-])c(C(=O)OC)c2c1 + water, O	-106.8	-99.8
C#Cc1ccc2cccc(C(=O)OC)c2c1 + hydrogen, [H][H] = C=Cc1ccc2cccc(C(=O)OC)c2c1	-174.3	-137.3
C#Cc1ccc2cccc(C(=O)OC)c2c1 + methane, C = C#Cc1ccc2cccc(C)c2c1 + methyl formate, COC=O	28.0	18.5
C#Cc1ccc2cccc(C(=O)OC)c2c1 + methane, C = acetylene, C#C + COC(=O)c1cccc2ccc(C)cc12	31.2	29.5
C#Cc1ccc2cccc(C(C)=O)c2c1 + chlorine, ClCl = C#Cc1ccc2cccc(C(=O)CCl)c2c1 + hydrogen chloride, Cl	-102.4	-99.1
C#Cc1ccc2cccc(C(C)=O)c2c1 + chlorine, ClCl = C#Cc1cc2c(C(C)=O)cccc2cc1Cl + hydrogen chloride, Cl	-117.7	-115.1
C#Cc1ccc2cccc(C(C)=O)c2c1 + hydrogen, [H][H] = C=Cc1ccc2cccc(C(C)=O)c2c1	-174.4	-137.5
C#Cc1ccc2cccc(C(C)=O)c2c1 + chlorine, ClCl = C#Cc1ccc2cc(Cl)cc(C(C)=O)c2c1 + hydrogen chloride, Cl	-121.1	-119.1
C#Cc1ccc2cccc(C(C)C)c2c1 + chlorine, ClCl = C#Cc1ccc2cccc(C(C)CCl)c2c1 + hydrogen chloride, Cl	-121.1	-118.2
C#Cc1ccc2cccc(C(C)C)c2c1 + methane, C = C#Cc1ccc2cccc(CC)c2c1 + ethane, CC	12.5	7.2
C#Cc1ccc2cccc(C(C)C)c2c1 + chlorine, ClCl = C#Cc1ccc2cccc(C(C)C)c2c1Cl + hydrogen chloride, Cl	-83.3	-79.9
C#Cc1ccc2cccc(C(C)C)c2c1 + nitric acid, O[N+](=O)[O-] = C#Cc1ccc2cccc(C(C)C)c2c1[N+](=O)[O-] + water, O	-81.4	-74.7
C#Cc1ccc2cccc(C=C)c2c1 + hydrogen bromide, Br = C#Cc1ccc2cccc(CCBr)c2c1	-67.3	-21.9
C#Cc1ccc2cccc(C=C)c2c1 + chlorine, ClCl = C#Cc1ccc2c(Cl)ccc(C=C)c2c1 + hydrogen chloride, Cl	-121.4	-119.2
C#Cc1ccc2cccc(C=C)c2c1 + hydrogen chloride, Cl = C#Cc1ccc2cccc(C(C)Cl)c2c1	-59.0	-13.1
C#Cc1ccc2cccc(C=C)c2c1 + methane, C = C#Cc1ccc2cccc(C)c2c1 + ethylene, C=C	22.4	18.5
C#Cc1ccc2cccc(CN)c2c1 + chlorine, ClCl = C#Cc1cc(Cl)c2cccc(CN)c2c1 + hydrogen chloride, Cl	-120.6	-118.2
C#Cc1ccc2cccc(CN)c2c1 + methane, C = C#Cc1ccc2cccc(C)c2c1 + methylamine, CN	14.5	6.1
C#Cc1ccc2cccc(CN)c2c1 + nitric acid, O[N+](=O)[O-] = C#Cc1cc([N+](=O)[O-])c2cccc(CN)c2c1 + water, O	-109.5	-103.4
C#Cc1ccc2cccc(CN)c2c1 + chlorine, ClCl = C#Cc1ccc2cccc(CN)c2c1Cl + hydrogen chloride, Cl	-93.6	-89.3
C#Cc1ccc2cccc(N(C)C)c2c1 + chlorine, ClCl = C#Cc1cc2c(N(C)C)cccc2cc1Cl + hydrogen chloride, Cl	-118.4	-115.9
C#Cc1ccc2cccc(N(C)C)c2c1 + chlorine, ClCl = C#Cc1ccc2cccc(N(C)CCl)c2c1 + hydrogen chloride, Cl	-139.8	-137.4
C#Cc1ccc2cccc(N(C)C)c2c1 + methane, C = acetylene, C#C + Cc1ccc2cccc(N(C)C)c2c1	34.0	32.5
C#Cc1ccc2cccc(N(C)C)c2c1 + hydrogen, [H][H] = C=Cc1ccc2cccc(N(C)C)c2c1	-172.5	-135.3
C#Cc1ccc2cccc(N)c2c1 + chlorine, ClCl = C#Cc1ccc2cccc(N)c2c1Cl + hydrogen chloride, Cl	-98.0	-95.7
C#Cc1ccc2cccc(N)c2c1 + methane, C = acetylene, C#C + Cc1ccc2cccc(N)c2c1	34.1	32.4
C#Cc1ccc2cccc(N)c2c1 + hydrogen, [H][H] = C=Cc1ccc2cccc(N)c2c1	-172.2	-135.2
C#Cc1ccc2cccc(N)c2c1 + nitric acid, O[N+](=O)[O-] = C#Cc1ccc2cc([N+](=O)[O-])cc(N)c2c1 + water, O	-129.9	-123.8
C#Cc1ccc2cccc(NC(C)=O)c2c1 + methane, C = acetylene, C#C + CC(=O)Nc1cccc2ccc(C)cc12	32.9	31.1
C#Cc1ccc2cccc(NC(C)=O)c2c1 + chlorine, ClCl = C#Cc1ccc2c(Cl)ccc(NC(C)=O)c2c1 + hydrogen chloride, Cl	-120.3	-117.9
C#Cc1ccc2cccc(NC(C)=O)c2c1 + nitric acid, O[N+](=O)[O-] = C#Cc1cc([N+](=O)[O-])c2cccc(NC(C)=O)c2c1 + water, O	-105.3	-98.6
C#Cc1ccc2cccc(NC(C)=O)c2c1 + water, O = C#Cc1ccc2cccc(N)c2c1 + acetic acid, CC(=O)O	0.9	-4.2